Electron affinities of radicals (computed, isolated molecules, 298.15 K, machine-learned potential, ±0.4 kcal/mol)

radical: anion; electron affinity (kcal/mol)
[NH]CC1C=N1: [NH-]CC1C=N1; 22.1
COC(=O)[C]1C=N1: COC(=O)[C-]1C=N1; 33.2
CS(=O)[C]1C=N1: CS(=O)[C-]1C=N1; 42.4
N#C[C]1C=N1: N#C[C-]1C=N1; 43.3
[CH2]S(=O)C1C=N1: [CH2-]S(=O)C1C=N1; 45.6
[S]C1C=N1: [S-]C1C=N1; 51.7
C[C]1CC(=O)OC1=O: C[C-]1CC(=O)OC1=O; 53.0
CC1[CH]C(=O)OC1=O: CC1[CH-]C(=O)OC1=O; 58.9